**Effects of one substituent (computed, isolated molecules, 298.15 K, ±0.02 eV)**

Bond dissociation enthalpy:

substituent: molecule; product; bond dissociation enthalpy (eV)
ethynyl: C#Cc1ccncc1C=O; C#Cc1c[c]ncc1C=O + [H]; 4.682
cyano: N#Cc1ccncc1C=O; N#Cc1c[c]ncc1C=O + [H]; 4.702
isopropyl: CC(C)c1ccncc1C=O; CC(C)c1c[c]ncc1C=O + [H]; 4.665
trifluoromethyl: O=Cc1cnccc1C(F)(F)F; O=Cc1cn[c]cc1C(F)(F)F + [H]; 4.697
methyl: Cc1ccncc1C=O; Cc1c[c]ncc1C=O + [H]; 4.668
tert-butyl: CC(C)(C)c1ccncc1C=O; CC(C)(C)c1c[c]ncc1C=O + [H]; 4.641
mercapto: O=Cc1cnccc1S; O=Cc1cn[c]cc1S + [H]; 4.690
phenyl: O=Cc1cnccc1-c1ccccc1; O=Cc1cn[c]cc1-c1ccccc1 + [H]; 4.664

Deprotonation enthalpy:

substituent: molecule; product; deprotonation enthalpy (eV)
vinyl: C=Cc1c[nH]c2ccccc12; C=Cc1c[n-]c2ccccc12; 14.892
carboxy: O=C(O)c1c[nH]c2ccccc12; O=C(O)c1c[n-]c2ccccc12; 14.582
chloro: Clc1c[nH]c2ccccc12; Clc1c[n-]c2ccccc12; 14.835
fluoro: Fc1c[nH]c2ccccc12; Fc1c[n-]c2ccccc12; 14.977
ethynyl: C#Cc1c[nH]c2ccccc12; C#Cc1c[n-]c2ccccc12; 14.787
aminomethyl: NCc1c[nH]c2ccccc12; NCc1c[n-]c2ccccc12; 15.042
carbamoyl: NC(=O)c1c[nH]c2ccccc12; NC(=O)c1c[n-]c2ccccc12; 14.654
phenyl: c1ccc(-c2c[nH]c3ccccc23)cc1; c1ccc(-c2c[n-]c3ccccc23)cc1; 14.863

Proton affinity:

substituent: molecule; product; proton affinity (eV)
hydroxymethyl: OCc1cccnc1CO; OCc1ccc[nH+]c1CO; 9.982
aminomethyl: NCc1ncccc1CO; NCc1[nH+]cccc1CO; 10.105
cyclopropyl: OCc1cccnc1C1CC1; OCc1ccc[nH+]c1C1CC1; 9.962
cyano: N#Cc1ncccc1CO; N#Cc1[nH+]cccc1CO; 9.206
ethyl: CCc1ncccc1CO; CCc1[nH+]cccc1CO; 9.982
chloro: OCc1cccnc1Cl; OCc1ccc[nH+]c1Cl; 9.496
benzyl: OCc1cccnc1Cc1ccccc1; OCc1ccc[nH+]c1Cc1ccccc1; 10.113
isopropyl: CC(C)c1ncccc1CO; CC(C)c1[nH+]cccc1CO; 10.026